Calculated enthalpies of homolysis (gas phase, 298.15 K, some bonds left out, ±1.8 kJ/mol)

O=C(O)C=CCl:

bond: radicals formed | enthalpy of homolysis (kJ/mol)
C-H: O=C(O)[C]=CCl + [H] | 480
O-H: [O]C(=O)C=CCl + [H] | 463
C-H: O=C(O)C=[C]Cl + [H] | 460
C-O: O=[C]C=CCl + [OH] | 455
C-C: O=[C]O + [CH]=CCl | 439
C-Cl: [CH]=CC(=O)O + [Cl] | 400

N#Cc1nc[nH]n1:

C-C: [C]#N + [c]1nc[nH]n1 | 566
C-H: N#Cc1n[c][nH]n1 + [H] | 500
N-H: N#CC1=N[N]C=N1 + [H] | 461

COC(=O)c1nnns1:

C-C: CO[C]=O + [c]1nnns1 | 438
C-O: C[O] + O=[C]c1nnns1 | 426
C-H: [CH2]OC(=O)c1nnns1 + [H] | 418
C-O: [CH3] + [O]C(=O)c1nnns1 | 382

CCC(=O)C(C)=O:

C-H: [CH2]CC(=O)C(C)=O + [H] | 425
C-H: [CH2]C(=O)C(=O)CC + [H] | 398
C-H: C[CH]C(=O)C(C)=O + [H] | 374
C-C: CCC(=O)[C]=O + [CH3] | 354
C-C: [CH2]C + CC(=O)[C]=O | 352
C-C: [CH3] + [CH2]C(=O)C(C)=O | 348
C-C: CC[C]=O + C[C]=O | 308

[SiH3]C[SiH3]:

C-H: [SiH3][CH][SiH3] + [H] | 414
Si-H: [SiH2]C[SiH3] + [H] | 384
C-Si: [SiH3] + [CH2][SiH3] | 368

N#CCNC(=S)NCl:

C-C: [C]#N + [CH2]NC(=S)NCl | 456
N-H: N#CC[N]C(=S)NCl + [H] | 418
N-H: N#CCNC(=S)[N]Cl + [H] | 375
C-H: N#C[CH]NC(=S)NCl + [H] | 357
C-N: N#CCN[C]=S + [NH]Cl | 329
C-N: [CH2]C#N + [NH]C(=S)NCl | 304
Cl-N: N#CCNC([NH])=S + [Cl] | 215

CC(C)OC(=O)CCF:

C-F: [CH2]CC(=O)OC(C)C + [F] | 470
C-H: [CH2]C(C)OC(=O)CCF + [H] | 431
C-O: CC(C)[O] + O=[C]CCF | 428
C-H: CC(C)OC(=O)C[CH]F + [H] | 419
C-H: C[C](C)OC(=O)CCF + [H] | 416
C-H: CC(C)OC(=O)[CH]CF + [H] | 401
C-C: CC(C)O[C]=O + [CH2]CF | 390
C-O: C[CH]C + [O]C(=O)CCF | 385
C-C: [CH3] + C[CH]OC(=O)CCF | 376
C-C: [CH2]C(=O)OC(C)C + [CH2]F | 368

CC1CCC1:

C-H: [CH2]C1CCC1 + [H] | 420
C-H: CC1[CH]CC1 + [H] | 420
C-H: CC1C[CH]C1 + [H] | 419
C-H: C[C]1CCC1 + [H] | 410
C-C: [CH3] + [CH]1CCC1 | 379